## Acidities of C=CCC(CCCO)N=O (calculated, isolated molecules, 298.15 K, machine-learned potential, ±0.02 eV)

ion formed	atom	deprotonation enthalpy (eV)
C=CCC(CCC[O-])N=O	O	15.907